# Conformers of CO[C@@H]1CC[C@@H](Cc2cccc(F)c2)CCN1, calculated (isolated molecules, atoms numbered as in the SMILES, hydrogens last, from a machine-learned potential, ±0.4 kJ/mol)

conformer: shape | ΔE (kJ/mol)
1: C1-O2-C3-C4 -168°; C5-C6-C7-C8 -173°; C6-C7-C8-C9 74° | 0.0
2: C1-O2-C3-C4 -168°; C5-C6-C7-C8 -63°; C6-C7-C8-C9 -70° | 1.1
3: C1-O2-C3-C4 -68°; C5-C6-C7-C8 -176°; C6-C7-C8-C9 -106° | 3.8
4: C1-O2-C3-C4 -68°; C5-C6-C7-C8 61°; C6-C7-C8-C9 90° | 7.6
5: C1-O2-C3-C4 -69°; C5-C6-C7-C8 -169°; C6-C7-C8-C9 -112° | 11.4